Vibrations (computed, gas phase, harmonic)

**CCO[C@@]1(C(F)F)N[C@@H](S)C[C@]1(C#CNC(=O)c1ncn[nH]1)OC, C13H17F2N5O3S**

Harmonic vibrations (cm^-1): 8, 20, 23, 46, 60, 65, 77, 89, 98, 102, 116, 124, 146, 153, 170, 193, 212, 215, 238, 253, 270, 282, 310, 316, 331, 337, 346, 363, 398, 415, 433, 444, 499, 509, 527, 552, 575, 612, 618, 623, 642, 666, 671, 707, 791, 794, 821, 829, 838, 887, 900, 908, 938, 968, 979, 980, 1027, 1048, 1057, 1089, 1107, 1116, 1126, 1129, 1137, 1144, 1155, 1168, 1186, 1188, 1212, 1218, 1225, 1237, 1263, 1289, 1304, 1315, 1322, 1324, 1339, 1359, 1399, 1406, 1415, 1417, 1435, 1453, 1478, 1484, 1492, 1501, 1506, 1508, 1528, 1528, 1539, 1592, 1769, 2353, 2696, 3024, 3035, 3047, 3079, 3085, 3099, 3110, 3127, 3134, 3148, 3150, 3158, 3280, 3578, 3596, 3657
Zero-point energy: 196.4 kcal/mol
Entropy at 298.15 K (vibrations below 60 cm^-1 counted as 60): 699.0 J/(mol K)
Rotational constants (GHz): 0.392, 0.098, 0.096

**CCO[C@@]1(C(F)F)N[C@H](S)C[C@@]1(C#CNC(=O)c1ncn[nH]1)OC, C13H17F2N5O3S**

Harmonic vibrations (cm^-1): 5, 20, 22, 45, 58, 65, 73, 85, 104, 107, 119, 130, 133, 158, 187, 202, 210, 222, 235, 242, 268, 286, 293, 311, 337, 355, 357, 366, 380, 414, 431, 455, 485, 510, 533, 550, 568, 580, 622, 624, 647, 672, 705, 708, 739, 791, 814, 827, 863, 891, 908, 912, 946, 978, 984, 993, 1040, 1050, 1069, 1092, 1096, 1116, 1129, 1131, 1134, 1139, 1163, 1170, 1185, 1189, 1217, 1218, 1228, 1238, 1253, 1273, 1304, 1318, 1327, 1328, 1340, 1354, 1372, 1400, 1404, 1417, 1435, 1458, 1472, 1490, 1491, 1506, 1507, 1508, 1520, 1527, 1537, 1592, 1768, 2348, 2695, 3024, 3032, 3047, 3057, 3091, 3097, 3112, 3114, 3127, 3142, 3146, 3154, 3281, 3568, 3575, 3656
Zero-point energy: 196.3 kcal/mol
Entropy at 298.15 K (vibrations below 60 cm^-1 counted as 60): 698.1 J/(mol K)
Rotational constants (GHz): 0.382, 0.101, 0.097